Bond dissociation enthalpies of O=CC1CCC(C2CC2)CC1, calculated (isolated molecules, 298.15 K, ±0.5 kcal/mol)

bond: radicals formed | bond dissociation enthalpy (kcal/mol)
C-H: O=CC1CCC(C2[CH]C2)CC1 + hydrogen atom ([H]) | 108.9
C-H: O=CC1CCC([C]2CC2)CC1 + hydrogen atom ([H]) | 106.5
C-H: O=CC1C[CH]C(C2CC2)CC1 + hydrogen atom ([H]) | 99.5
C-H: O=CC1[CH]CC(C2CC2)CC1 + hydrogen atom ([H]) | 99.3
C-C: O=CC1CC[CH]CC1 + [CH]1CC1 | 98.5
C-H: O=CC1CC[C](C2CC2)CC1 + hydrogen atom ([H]) | 96.5
C-H: O=[C]C1CCC(C2CC2)CC1 + hydrogen atom ([H]) | 89.1
C-H: O=C[C]1CCC(C2CC2)CC1 + hydrogen atom ([H]) | 86.7
C-C: formyl radical ([CH]=O) + [CH]1CCC(C2CC2)CC1 | 83.0